Conformers (calculated, gas phase, atoms numbered as in the SMILES, hydrogens last, ±0.1 kcal/mol):

O=C(O)c1cc(CCO)on1:

conformer,shape,energy above the lowest (kcal/mol)
1,O1-C2-O3-H12 -180°; O1-C2-C4-C5 0°; C5-C6-C7-C8 -119°; C6-C7-C8-O9 -72°; C7-C8-O9-H18 61°; hydrogen bond O3-H···N11 2.14 Å,0.00
2,O1-C2-O3-H12 -180°; O1-C2-C4-C5 -1°; C5-C6-C7-C8 83°; C6-C7-C8-O9 -67°; C7-C8-O9-H18 173°; hydrogen bond O3-H···N11 2.12 Å,0.30
3,O1-C2-O3-H12 0°; O1-C2-C4-C5 -1°; C5-C6-C7-C8 115°; C6-C7-C8-O9 72°; C7-C8-O9-H18 -57°,0.32
4,O1-C2-O3-H12 180°; O1-C2-C4-C5 -1°; C5-C6-C7-C8 108°; C6-C7-C8-O9 180°; C7-C8-O9-H18 -180°; hydrogen bond O3-H···N11 2.13 Å,0.43
5,O1-C2-O3-H12 0°; O1-C2-C4-C5 0°; C5-C6-C7-C8 -110°; C6-C7-C8-O9 178°; C7-C8-O9-H18 178°,0.98

O=C(O)c1cc(Cc2ccccc2)no1:

conformer,shape,energy above the lowest (kcal/mol)
1,O1-C2-O3-H16 0°; O1-C2-C4-C5 1°; C5-C6-C7-C8 -58°; C6-C7-C8-C9 112°,0.00
2,O1-C2-O3-H16 0°; O1-C2-C4-C5 0°; C5-C6-C7-C8 54°; C6-C7-C8-C9 -100°,0.09
3,O1-C2-O3-H16 0°; O1-C2-C4-C5 179°; C5-C6-C7-C8 -61°; C6-C7-C8-C9 -68°,0.33
4,O1-C2-O3-H16 -180°; O1-C2-C4-C5 -1°; C5-C6-C7-C8 57°; C6-C7-C8-C9 68°,1.42

O=C(O)c1cc(O)on1:

conformer,shape,energy above the lowest (kcal/mol)
1,O1-C2-O3-H10 -180°; O1-C2-C4-C5 0°; C5-C6-O7-H12 -179°; hydrogen bond O3-H···N9 2.11 Å,0.00
2,O1-C2-O3-H10 0°; O1-C2-C4-C5 -1°; C5-C6-O7-H12 180°,0.44
3,O1-C2-O3-H10 -180°; O1-C2-C4-C5 0°; C5-C6-O7-H12 0°; hydrogen bond O3-H···N9 2.12 Å,0.94
4,O1-C2-O3-H10 0°; O1-C2-C4-C5 -179°; C5-C6-O7-H12 180°,1.60
5,O1-C2-O3-H10 0°; O1-C2-C4-C5 0°; C5-C6-O7-H12 -1°,1.62

O=C(O)c1cc(S)no1:

conformer,shape,energy above the lowest (kcal/mol)
1,O1-C2-O3-H10 0°; O1-C2-C4-C5 0°; C5-C6-S7-H12 -179°,0.00
2,O1-C2-O3-H10 0°; O1-C2-C4-C5 -180°; C5-C6-S7-H12 -179°,0.36
3,O1-C2-O3-H10 0°; O1-C2-C4-C5 0°; C5-C6-S7-H12 1°,1.19
4,O1-C2-O3-H10 0°; O1-C2-C4-C5 180°; C5-C6-S7-H12 2°,1.63
5,O1-C2-O3-H10 -180°; O1-C2-C4-C5 1°; C5-C6-S7-H12 -179°,1.66